Reaction enthalpies from bond strengths (computed, isolated molecules, 298.15 K, bond dissociation enthalpies in kJ/mol, from a machine-learned potential, ±2 kJ/mol)

CC(=O)c1ccc(F)o1 + ClCl -> CC(=O)Cl + Fc1ccc(Cl)o1
Broken: C-C in CC(=O)c1ccc(F)o1 452.3, Cl-Cl in ClCl 242.0
Formed: C-Cl in CC(=O)Cl 352.4, C-Cl in Fc1ccc(Cl)o1 423.7
ΔH = 694.3 - 776.1 = -81.8 kJ/mol